Calculated bond dissociation enthalpies (isolated molecules, 298.15 K, some bonds left out, machine-learned potential, ±0.5 kcal/mol)

CC(N)(O)S(C)(=O)=O

| bond | radicals formed | bond dissociation enthalpy (kcal/mol) |
| --- | --- | --- |
| C-H | [CH2]S(=O)(=O)C(C)(N)O + [H] | 103.8 |
| N-H | CC([NH])(O)S(C)(=O)=O + [H] | 102.8 |
| C-H | [CH2]C(N)(O)S(C)(=O)=O + [H] | 102.6 |
| C-O | C[C](N)S(C)(=O)=O + [OH] | 90.5 |
| C-N | C[C](O)S(C)(=O)=O + [NH2] | 85.7 |
| C-C | [CH3] + CS(=O)(=O)[C](N)O | 83.4 |
| C-S | C[C](N)O + C[S](=O)=O | 68.2 |

O=C1OC(O)CC1c1ccccc1

| bond | radicals formed | bond dissociation enthalpy (kcal/mol) |
| --- | --- | --- |
| C-H | O=C1OC(O)CC1c1cc[c]cc1 + [H] | 113.0 |
| C-H | O=C1OC(O)CC1c1c[c]ccc1 + [H] | 112.8 |
| C-H | O=C1OC(O)CC1c1[c]cccc1 + [H] | 112.2 |
| O-H | [O]C1CC(c2ccccc2)C(=O)O1 + [H] | 107.5 |
| C-O | O=C1O[CH]CC1c1ccccc1 + [OH] | 101.1 |
| C-H | O=C1OC(O)[CH]C1c1ccccc1 + [H] | 101.0 |
| C-H | O=C1O[C](O)CC1c1ccccc1 + [H] | 97.9 |
| C-C | O=C1[CH]CC(O)O1 + [c]1ccccc1 | 97.0 |
| C-H | O=C1OC(O)C[C]1c1ccccc1 + [H] | 82.0 |